## Conformers of C#COC(=O)[C@@H]1S[C@@H](B(O)O)c2[nH]c(C#N)nc2[C@]1(N)NC(C)=O, computed (gas phase, atoms numbered as in the SMILES, hydrogens last, ±0.004 eV)

conformer  shape                                                                                                                                                             relative energy (eV)
1          C2-O3-C4-O5 -1°; O3-C4-C6-S7 -99°; S7-C8-B9-O10 -34°; C8-B9-O10-H28 4°; C8-B9-O11-H29 177°; hydrogen bond N13-H···O11 2.18 Å; hydrogen bond N20-H···O24 2.27 Å    0.000
2          C2-O3-C4-O5 -1°; O3-C4-C6-S7 69°; S7-C8-B9-O10 -18°; C8-B9-O10-H28 4°; C8-B9-O11-H29 178°; hydrogen bond N13-H···O11 2.22 Å; hydrogen bond N20-H···O24 2.23 Å     0.118
3          C2-O3-C4-O5 0°; O3-C4-C6-S7 -113°; S7-C8-B9-O10 39°; C8-B9-O10-H28 -5°; C8-B9-O11-H29 14°; hydrogen bond N20-H···O24 2.22 Å                                       0.213
4          C2-O3-C4-O5 -3°; O3-C4-C6-S7 71°; S7-C8-B9-O10 160°; C8-B9-O10-H28 177°; C8-B9-O11-H29 -177°; hydrogen bond N13-H···O10 2.20 Å; hydrogen bond N20-H···O24 2.21 Å  0.244
5          C2-O3-C4-O5 -176°; O3-C4-C6-S7 -90°; S7-C8-B9-O10 -153°; C8-B9-O10-H28 14°; C8-B9-O11-H29 178°                                                                    0.386